**Computed conformers (isolated molecules, atoms numbered as in the SMILES, hydrogens last, ±0.1 kcal/mol)**

C#C[C@@H]1C[C@H](O)OC1=O

| conformer | shape | relative energy (kcal/mol) |
| --- | --- | --- |
| 1 | C4-C5-O6-H15 -46° | 0.00 |
| 2 | C4-C5-O6-H15 -174° | 0.53 |
| 3 | C4-C5-O6-H15 176° | 0.81 |
| 4 | C4-C5-O6-H15 -53° | 1.50 |

C#C[C@@H]1C[C@H](OC(C)=O)C(=O)O1

| conformer | shape | relative energy (kcal/mol) |
| --- | --- | --- |
| 1 | C4-C5-O6-C7 82°; C5-O6-C7-C8 178° | 0.00 |
| 2 | C4-C5-O6-C7 150°; C5-O6-C7-C8 173° | 0.13 |
| 3 | C4-C5-O6-C7 80°; C5-O6-C7-C8 -180° | 0.65 |
| 4 | C4-C5-O6-C7 81°; C5-O6-C7-C8 180° | 0.65 |
| 5 | C4-C5-O6-C7 -69°; C5-O6-C7-C8 -176° | 0.87 |

C#C[C@@H]1C[C@H](OC(C)=O)OC1=O

| conformer | shape | relative energy (kcal/mol) |
| --- | --- | --- |
| 1 | C4-C5-O6-C7 163°; C5-O6-C7-C8 175° | 0.00 |
| 2 | C4-C5-O6-C7 80°; C5-O6-C7-C8 180° | 0.02 |
| 3 | C4-C5-O6-C7 161°; C5-O6-C7-C8 176° | 0.58 |
| 4 | C4-C5-O6-C7 81°; C5-O6-C7-C8 177° | 1.35 |
| 5 | C4-C5-O6-C7 -60°; C5-O6-C7-C8 -176° | 2.19 |

C#C[C@@H]1C[C@@H](OC)OC1=O

| conformer | shape | relative energy (kcal/mol) |
| --- | --- | --- |
| 1 | C4-C5-O6-C7 -180° | 0.00 |
| 2 | C4-C5-O6-C7 -176° | 1.63 |
| 3 | C4-C5-O6-C7 56° | 3.57 |
| 4 | C4-C5-O6-C7 -87° | 3.77 |
| 5 | C4-C5-O6-C7 58° | 4.35 |